# Calculated reaction energies (isolated molecules, 298.15 K, from a machine-learned potential, ±3 kJ/mol)

| reaction | heat of reaction (kJ/mol) | ΔG (kJ/mol) |
| --- | --- | --- |
| propanal, CCC=O + CCCC(C)=O = CC(=O)CCC(C)C=O + methane, C | -18.7 | -8.6 |
| COC(C)(O)CCC(C)C=O = CC(=O)CCC(C)C=O + methanol, CO | 29.5 | -32.8 |
| CN=C(C)CCC(C)C=O + water, O = CC(=O)CCC(C)C=O + methylamine, CN | -0.2 | -6.8 |
| CC(=O)C(Cl)CC(C)C=O + hydrogen chloride, Cl = CC(=O)CCC(C)C=O + chlorine, ClCl | 116.0 | 113.0 |
| CC(=O)CCCCO = CC(=O)CCCC=O + hydrogen, [H][H] | 73.7 | 33.9 |
| CC(O)(C#N)CCCC=O = CC(=O)CCCC=O + hydrogen cyanide, C#N | 42.1 | -10.8 |
| COC(C)(O)CCCC=O = CC(=O)CCCC=O + methanol, CO | 31.1 | -26.7 |
| CC(=O)CCCC(O)O = CC(=O)CCCC=O + water, O | 38.5 | -16.1 |
| O=CCCNC(=O)CCl + hydrogen chloride, Cl = CC(=O)NCCC=O + chlorine, ClCl | 111.3 | 106.8 |
| COC(O)CCNC(C)=O = CC(=O)NCCC=O + methanol, CO | 43.4 | -10.1 |
| CC(=O)NCCC=NO + water, O = CC(=O)NCCC=O + hydroxylamine, NO | 46.9 | 40.0 |
| CC(=O)NCCC(=O)O + water, O = CC(=O)NCCC=O + hydrogen peroxide, OO | 371.5 | 366.0 |